**Conformers (calculated, gas phase, atoms numbered as in the SMILES, hydrogens last, ±0.4 kJ/mol)**

NC(=O)[C@@H]1c2c(N)cccc2C[C@H]1/C=N\c1nnncc1O

| conformer | shape | relative energy (kJ/mol) |
| --- | --- | --- |
| 1 | H23-N1-C2-O3 -169°; N1-C2-C4-C5 164°; C5-C6-N7-H26 -47°; C12-C13-C14-N15 -134°; C14-N15-C16-N17 -39°; hydrogen bond N1-H···N17 2.04 Å; hydrogen bond N7-H···O3 2.10 Å; hydrogen bond O22-H···N15 2.16 Å | 0.00 |
| 2 | H23-N1-C2-O3 6°; N1-C2-C4-C5 14°; C5-C6-N7-H26 34°; C12-C13-C14-N15 -124°; C14-N15-C16-N17 74°; hydrogen bond O22-H···O3 1.89 Å | 14.50 |
| 3 | H23-N1-C2-O3 -6°; N1-C2-C4-C5 -65°; C5-C6-N7-H26 45°; C12-C13-C14-N15 -152°; C14-N15-C16-N17 -42°; hydrogen bond O22-H···N15 2.19 Å | 15.16 |
| 4 | H23-N1-C2-O3 -7°; N1-C2-C4-C5 -65°; C5-C6-N7-H26 169°; C12-C13-C14-N15 -151°; C14-N15-C16-N17 -46°; hydrogen bond O22-H···N15 2.21 Å | 15.18 |
| 5 | H23-N1-C2-O3 -6°; N1-C2-C4-C5 -56°; C5-C6-N7-H26 169°; C12-C13-C14-N15 -101°; C14-N15-C16-N17 43°; hydrogen bond O22-H···N15 2.19 Å | 20.08 |

N#C[C@@H]1CCCC1=O

| conformer | shape | relative energy (kJ/mol) |
| --- | --- | --- |
| 1 | differs in other angles | 0.00 |
| 2 | differs in other angles | 0.86 |

15
N#C[C@@H]1CCCC1=O conformer 1, 0.00 kJ/mol
N -1.206 2.293 2.297
C -0.575 1.544 1.683
C 0.197 0.618 0.868
C 0.227 0.939 -0.631
C 0.558 -0.414 -1.270
C -0.283 -1.408 -0.472
C -0.337 -0.832 0.931
O -0.709 -1.385 1.928
H 1.218 0.577 1.260
H -0.763 1.271 -0.947
H 0.940 1.722 -0.875
H 0.341 -0.430 -2.335
H 1.619 -0.634 -1.142
H -1.312 -1.430 -0.842
H 0.085 -2.430 -0.454

15
N#C[C@@H]1CCCC1=O conformer 2, 0.86 kJ/mol
N 1.787 0.152 -2.526
C 1.142 0.551 -1.652
C 0.340 1.003 -0.518
C 0.839 0.385 0.795
C 0.179 -0.999 0.815
C -1.237 -0.733 0.309
C -1.094 0.429 -0.658
O -1.934 0.869 -1.392
H 0.300 2.090 -0.525
H 1.923 0.349 0.857
H 0.466 0.988 1.624
H 0.705 -1.664 0.129
H 0.200 -1.453 1.803
H -1.889 -0.394 1.118
H -1.726 -1.573 -0.178

CN(C)N1CCCCC1

| conformer | shape | relative energy (kJ/mol) |
| --- | --- | --- |
| 1 | C1-N2-N4-C5 83°; N2 on N4 equatorial | 0.00 |
| 2 | C1-N2-N4-C5 45°; N2 on N4 equatorial | 16.75 |
| 3 | C1-N2-N4-C5 -44° | 25.17 |
| 4 | C1-N2-N4-C5 -78° | 29.52 |

C=C(C)C[C@@H](Br)C1CCC1

| conformer | shape | relative energy (kJ/mol) |
| --- | --- | --- |
| 1 | C1-C2-C4-C5 119°; C2-C4-C5-Br6 176°; C4-C5-C7-C8 -172° | 0.00 |
| 2 | C1-C2-C4-C5 117°; C2-C4-C5-Br6 174°; C4-C5-C7-C8 76° | 0.36 |
| 3 | C1-C2-C4-C5 6°; C2-C4-C5-Br6 70°; C4-C5-C7-C8 174° | 1.63 |
| 4 | C1-C2-C4-C5 -128°; C2-C4-C5-Br6 61°; C4-C5-C7-C8 74° | 2.99 |
| 5 | C1-C2-C4-C5 -112°; C2-C4-C5-Br6 -79°; C4-C5-C7-C8 65° | 2.99 |

C[Si](C)(C)C[Si](C)(C)c1cc(S(C)(=O)=O)[nH]c1C(=O)O

| conformer | shape | relative energy (kJ/mol) |
| --- | --- | --- |
| 1 | C1-Si2-C5-Si6 72°; Si2-C5-Si6-C7 74°; C5-Si6-C9-C10 116°; C10-C11-S12-C13 -80°; N16-C17-C18-O19 -176° | 0.00 |
| 2 | C1-Si2-C5-Si6 74°; Si2-C5-Si6-C7 75°; C5-Si6-C9-C10 115°; C10-C11-S12-C13 82°; N16-C17-C18-O19 2° | 3.10 |
| 3 | C1-Si2-C5-Si6 -166°; Si2-C5-Si6-C7 -41°; C5-Si6-C9-C10 -117°; C10-C11-S12-C13 -80°; N16-C17-C18-O19 180° | 4.90 |
| 4 | C1-Si2-C5-Si6 49°; Si2-C5-Si6-C7 -82°; C5-Si6-C9-C10 119°; C10-C11-S12-C13 -80°; N16-C17-C18-O19 180° | 4.93 |
| 5 | C1-Si2-C5-Si6 77°; Si2-C5-Si6-C7 -49°; C5-Si6-C9-C10 119°; C10-C11-S12-C13 -79°; N16-C17-C18-O19 -180° | 6.45 |

CC(=O)OCNC(=O)[C@@H](N)C(=O)O

| conformer | shape | relative energy (kJ/mol) |
| --- | --- | --- |
| 1 | C1-C2-O4-C5 -179°; C2-O4-C5-N6 71°; O4-C5-N6-C7 94°; C5-N6-C7-O8 5°; N6-C7-C9-N10 3°; hydrogen bond N6-H···N10 2.15 Å; hydrogen bond N10-H···O12 2.14 Å; hydrogen bond O13-H···O8 1.76 Å | 0.00 |
| 2 | C1-C2-O4-C5 179°; C2-O4-C5-N6 -70°; O4-C5-N6-C7 -96°; C5-N6-C7-O8 -2°; N6-C7-C9-N10 1°; hydrogen bond N6-H···N10 2.15 Å; hydrogen bond N10-H···O12 2.15 Å; hydrogen bond O13-H···O8 1.76 Å | 0.52 |
| 3 | C1-C2-O4-C5 177°; C2-O4-C5-N6 -179°; O4-C5-N6-C7 87°; C5-N6-C7-O8 5°; N6-C7-C9-N10 4°; hydrogen bond N6-H···N10 2.13 Å; hydrogen bond N10-H···O12 2.14 Å; hydrogen bond O13-H···O8 1.76 Å | 9.27 |
| 4 | C1-C2-O4-C5 179°; C2-O4-C5-N6 -179°; O4-C5-N6-C7 91°; C5-N6-C7-O8 3°; N6-C7-C9-N10 -167°; hydrogen bond N6-H···O12 2.04 Å; hydrogen bond N10-H···O8 2.08 Å; hydrogen bond O13-H···N10 1.87 Å | 9.79 |
| 5 | C1-C2-O4-C5 180°; C2-O4-C5-N6 69°; O4-C5-N6-C7 89°; C5-N6-C7-O8 6°; N6-C7-C9-N10 21° | 17.54 |